# Geometry, computed (gas phase, Å, at the energy minimum)

39
C13H21N2OPSi
H 1.452 -3.611 2.219
C -0.237 -3.577 -0.554
H -0.530 -5.097 1.598
Si -1.071 2.499 0.641
H -0.095 4.755 0.968
C 1.673 1.492 -2.919
O 2.282 0.035 0.646
H 2.750 -1.495 1.942
C -2.845 3.048 0.422
N 1.175 -4.080 1.373
C 0.688 -3.225 0.392
P 1.455 1.884 -1.134
H -2.903 3.976 -0.150
H -0.653 -4.574 -0.564
H -3.323 3.221 1.387
H 0.954 0.762 -3.285
H 0.938 3.515 1.674
C -0.191 -1.372 -1.632
C -1.037 0.912 1.627
C -0.347 2.252 -1.081
H -0.924 1.491 -1.615
H -1.400 -2.984 -2.274
C 1.219 -1.894 0.337
H -3.428 2.293 -0.107
H -1.598 1.037 2.555
C 1.462 0.214 -0.440
C -0.665 -2.647 -1.556
H 0.723 -5.963 0.999
C -0.100 3.820 1.531
H 1.559 2.416 -3.486
H -0.531 4.025 2.513
C 2.134 -1.223 1.105
N 0.470 -5.259 1.680
H 2.681 1.113 -3.082
H -0.480 3.196 -1.621
H -1.484 0.086 1.070
H -0.540 -0.696 -2.398
C 0.783 -0.966 -0.670
H -0.018 0.621 1.890

Structure: C[P@@](C[Si](C)(C)C)c1occ2c(NN)cccc12